Tautomers, computed (isolated molecules, 298.15 K, ±0.03 eV)

tautomer A: tautomer B; ΔH (A to B) (eV); ΔG (A to B) (eV)
- COC(=O)c1cc(CN)cc(C(=N)O)c1: COC(=O)c1cc(CN)cc(C(N)=O)c1; -0.496; -0.512